**Conformers (calculated, gas phase, atoms numbered as in the SMILES, hydrogens last, ±0.1 kcal/mol)**

C=C/C=C/[C@H](C=O)c1cccs1:

conformer: shape | energy above the lowest (kcal/mol)
1: C1-C2-C3-C4 180°; C3-C4-C5-C6 142°; C4-C5-C6-O7 4°; C4-C5-C8-C9 -112° | 0.00
2: C1-C2-C3-C4 180°; C3-C4-C5-C6 -17°; C4-C5-C6-O7 114°; C4-C5-C8-C9 -144° | 0.28
3: C1-C2-C3-C4 180°; C3-C4-C5-C6 -124°; C4-C5-C6-O7 -9°; C4-C5-C8-C9 78° | 0.31
4: C1-C2-C3-C4 180°; C3-C4-C5-C6 -18°; C4-C5-C6-O7 114°; C4-C5-C8-C9 35° | 0.36
5: C1-C2-C3-C4 -179°; C3-C4-C5-C6 122°; C4-C5-C6-O7 99°; C4-C5-C8-C9 65° | 0.46

C=C/C=C\[C@H](C=O)c1cccs1:

1: C1-C2-C3-C4 -179°; C3-C4-C5-C6 -74°; C4-C5-C6-O7 112°; C4-C5-C8-C9 -136° | 0.00
2: C1-C2-C3-C4 178°; C3-C4-C5-C6 -174°; C4-C5-C6-O7 -1°; C4-C5-C8-C9 -149° | 0.06
3: C1-C2-C3-C4 -179°; C3-C4-C5-C6 -148°; C4-C5-C6-O7 -8°; C4-C5-C8-C9 73° | 0.41

C=C/C=C/[C@H](Cl)C=O:

1: C1-C2-C3-C4 179°; C3-C4-C5-Cl6 -124°; C4-C5-C7-O8 -115° | 0.00
2: C1-C2-C3-C4 180°; C3-C4-C5-Cl6 -114°; C4-C5-C7-O8 -6° | 0.31
3: C1-C2-C3-C4 -179°; C3-C4-C5-Cl6 134°; C4-C5-C7-O8 -107° | 0.89
4: C1-C2-C3-C4 180°; C3-C4-C5-Cl6 -8°; C4-C5-C7-O8 -23° | 1.16
5: C1-C2-C3-C4 -35°; C3-C4-C5-Cl6 -123°; C4-C5-C7-O8 -115° | 2.87

C=CC[C@H](C=O)/C=C\C(C)C:

1: C1-C2-C3-C4 -115°; C2-C3-C4-C5 -68°; C3-C4-C5-O6 -10°; C3-C4-C7-C8 -138°; C7-C8-C9-C10 -118° | 0.00
2: C1-C2-C3-C4 -118°; C2-C3-C4-C5 -171°; C3-C4-C5-O6 -5°; C3-C4-C7-C8 -124°; C7-C8-C9-C10 -122° | 0.11
3: C1-C2-C3-C4 3°; C2-C3-C4-C5 -169°; C3-C4-C5-O6 -4°; C3-C4-C7-C8 -142°; C7-C8-C9-C10 -115° | 0.35
4: C1-C2-C3-C4 120°; C2-C3-C4-C5 -178°; C3-C4-C5-O6 117°; C3-C4-C7-C8 -132°; C7-C8-C9-C10 116° | 0.69
5: C1-C2-C3-C4 -114°; C2-C3-C4-C5 -164°; C3-C4-C5-O6 -118°; C3-C4-C7-C8 -100°; C7-C8-C9-C10 -110° | 0.81

C=CC[C@H](C=O)/C=C/CC:

1: C1-C2-C3-C4 119°; C2-C3-C4-C5 -173°; C3-C4-C5-O6 -7°; C3-C4-C7-C8 -124°; C7-C8-C9-C10 -116° | 0.00
2: C1-C2-C3-C4 -113°; C2-C3-C4-C5 -66°; C3-C4-C5-O6 -12°; C3-C4-C7-C8 -125°; C7-C8-C9-C10 -117° | 0.01
3: C1-C2-C3-C4 119°; C2-C3-C4-C5 -174°; C3-C4-C5-O6 -7°; C3-C4-C7-C8 -126°; C7-C8-C9-C10 121° | 0.03
4: C1-C2-C3-C4 -120°; C2-C3-C4-C5 -172°; C3-C4-C5-O6 -5°; C3-C4-C7-C8 -126°; C7-C8-C9-C10 -115° | 0.16
5: C1-C2-C3-C4 -120°; C2-C3-C4-C5 -172°; C3-C4-C5-O6 -4°; C3-C4-C7-C8 -128°; C7-C8-C9-C10 2° | 0.27

C=CC[C@H](C=O)/C=C/CCl:

1: C1-C2-C3-C4 -113°; C2-C3-C4-C5 -67°; C3-C4-C5-O6 -12°; C3-C4-C7-C8 -126°; C7-C8-C9-Cl10 119° | 0.00
2: C1-C2-C3-C4 115°; C2-C3-C4-C5 67°; C3-C4-C5-O6 5°; C3-C4-C7-C8 -129°; C7-C8-C9-Cl10 -117° | 0.13
3: C1-C2-C3-C4 -118°; C2-C3-C4-C5 -170°; C3-C4-C5-O6 -118°; C3-C4-C7-C8 -115°; C7-C8-C9-Cl10 -118° | 0.64
4: C1-C2-C3-C4 -113°; C2-C3-C4-C5 -67°; C3-C4-C5-O6 -11°; C3-C4-C7-C8 -128°; C7-C8-C9-Cl10 1° | 0.68
5: C1-C2-C3-C4 -118°; C2-C3-C4-C5 -171°; C3-C4-C5-O6 -2°; C3-C4-C7-C8 -125°; C7-C8-C9-Cl10 3° | 0.81